## Bond dissociation enthalpies (calculated, isolated molecules, 298.15 K, ±0.4 kcal/mol)

### C#Cc1cn[nH]n1

| bond | radicals formed | bond dissociation enthalpy (kcal/mol) |
| --- | --- | --- |
| C-C | [C]#C + [c]1cn[nH]n1 | 145.2 |
| C-H | [C]#Cc1cn[nH]n1 + [H] | 132.1 |
| C-H | C#Cc1[c]n[nH]n1 + [H] | 120.8 |
| N-H | C#CC1=N[N]N=C1 + [H] | 106.8 |

### NC(=O)CC(=O)C1CO1

| bond | radicals formed | bond dissociation enthalpy (kcal/mol) |
| --- | --- | --- |
| N-H | [NH]C(=O)CC(=O)C1CO1 + [H] | 114.9 |
| C-H | NC(=O)CC(=O)C1[CH]O1 + [H] | 104.3 |
| C-N | [NH2] + O=[C]CC(=O)C1CO1 | 101.7 |
| C-H | NC(=O)CC(=O)[C]1CO1 + [H] | 97.6 |
| C-H | NC(=O)[CH]C(=O)C1CO1 + [H] | 91.4 |
| C-C | NC(=O)C[C]=O + [CH]1CO1 | 90.6 |
| C-C | [CH2]C(N)=O + O=[C]C1CO1 | 83.7 |
| C-C | N[C]=O + [CH2]C(=O)C1CO1 | 81.9 |

### C=CCC=CC=N

| bond | radicals formed | bond dissociation enthalpy (kcal/mol) |
| --- | --- | --- |
| C-H | [CH]=CCC=CC=N + [H] | 111.3 |
| C-H | C=CC[C]=CC=N + [H] | 108.9 |
| C-H | C=[C]CC=CC=N + [H] | 108.5 |
| C-H | C=CCC=[C]C=N + [H] | 106.6 |
| C-C | [CH]=CCC=C + [CH]=N | 104.1 |
| C-H | C=CCC=C[C]=N + [H] | 96.8 |
| N-H | C=CCC=CC=[N] + [H] | 91.1 |
| C-C | [CH2]C=C + [CH]=CC=N | 87.3 |
| C-C | [CH]=C + [CH2]C=CC=N | 82.2 |
| C-H | C=C[CH]C=CC=N + [H] | 74.8 |